Computed enthalpies of homolysis (gas phase, 298.15 K, ±2 kJ/mol)

Cc1ncc(C2CC2)cn1

bond  radicals formed             enthalpy of homolysis (kJ/mol)
C-C   [CH3] + [c]1ncc(C2CC2)cn1   430
C-C   Cc1nc[c]cn1 + [CH]1CC1      479
C-H   [CH2]c1ncc(C2CC2)cn1 + [H]  384
C-H   Cc1n[c]c(C2CC2)cn1 + [H]    438
C-H   Cc1ncc([C]2CC2)cn1 + [H]    411
C-H   Cc1ncc(C2[CH]C2)cn1 + [H]   454

Cc1ncc(C=O)cn1

bond  radicals formed           enthalpy of homolysis (kJ/mol)
C-C   [CH3] + O=Cc1cn[c]nc1     434
C-C   Cc1nc[c]cn1 + [CH]=O      414
C-H   [CH2]c1ncc(C=O)cn1 + [H]  384
C-H   Cc1n[c]c(C=O)cn1 + [H]    444
C-H   Cc1ncc([C]=O)cn1 + [H]    380

Cc1ncc(CO)cn1

bond  radicals formed          enthalpy of homolysis (kJ/mol)
C-C   [CH3] + OCc1cn[c]nc1     431
C-C   Cc1nc[c]cn1 + [CH2]O     421
C-O   [CH2]c1cnc(C)nc1 + [OH]  340
C-H   [CH2]c1ncc(CO)cn1 + [H]  386
C-H   Cc1n[c]c(CO)cn1 + [H]    442
C-H   Cc1ncc([CH]O)cn1 + [H]   349
O-H   Cc1ncc(C[O])cn1 + [H]    442

Cc1ncc(Cc2ccccc2)cn1

bond  radicals formed                 enthalpy of homolysis (kJ/mol)
C-C   [CH3] + [c]1ncc(Cc2ccccc2)cn1   430
C-C   Cc1nc[c]cn1 + [CH2]c1ccccc1     387
C-C   [CH2]c1cnc(C)nc1 + [c]1ccccc1   380
C-H   [CH2]c1ncc(Cc2ccccc2)cn1 + [H]  386
C-H   Cc1n[c]c(Cc2ccccc2)cn1 + [H]    442
C-H   Cc1ncc([CH]c2ccccc2)cn1 + [H]   348
C-H   Cc1ncc(Cc2[c]cccc2)cn1 + [H]    471
C-H   Cc1ncc(Cc2c[c]ccc2)cn1 + [H]    471
C-H   Cc1ncc(Cc2cc[c]cc2)cn1 + [H]    473

Cc1ncc(F)cn1

bond  radicals formed         enthalpy of homolysis (kJ/mol)
C-C   [CH3] + Fc1cn[c]nc1     434
C-F   Cc1nc[c]cn1 + [F]       523
C-H   [CH2]c1ncc(F)cn1 + [H]  386
C-H   Cc1n[c]c(F)cn1 + [H]    447

Cc1ncc(N(C)C)cn1

bond  radicals formed             enthalpy of homolysis (kJ/mol)
C-C   [CH3] + CN(C)c1cn[c]nc1     431
C-N   Cc1nc[c]cn1 + C[N]C         400
C-N   C[N]c1cnc(C)nc1 + [CH3]     294
C-H   [CH2]c1ncc(N(C)C)cn1 + [H]  379
C-H   Cc1n[c]c(N(C)C)cn1 + [H]    433
C-H   [CH2]N(C)c1cnc(C)nc1 + [H]  380

Cc1ncc(O)cn1

bond  radicals formed         enthalpy of homolysis (kJ/mol)
C-C   [CH3] + Oc1cn[c]nc1     432
C-O   Cc1nc[c]cn1 + [OH]      464
C-H   [CH2]c1ncc(O)cn1 + [H]  384
C-H   Cc1n[c]c(O)cn1 + [H]    439
O-H   Cc1ncc([O])cn1 + [H]    368

Cc1ncc(S(C)(=O)=O)cn1

bond  radicals formed                  enthalpy of homolysis (kJ/mol)
C-C   [CH3] + CS(=O)(=O)c1cn[c]nc1     435
C-S   Cc1nc[c]cn1 + C[S](=O)=O         344
C-S   Cc1ncc([S](=O)=O)cn1 + [CH3]     304
C-H   [CH2]c1ncc(S(C)(=O)=O)cn1 + [H]  387
C-H   Cc1n[c]c(S(C)(=O)=O)cn1 + [H]    449
C-H   [CH2]S(=O)(=O)c1cnc(C)nc1 + [H]  437